## Computed conformers (isolated molecules, atoms numbered as in the SMILES, hydrogens last, ±0.1 kcal/mol)

### CC(=O)S[C@H]1C[C@]2([C@H](C)CN)CCO[C@@H]12

conformer,shape,energy above the lowest (kcal/mol)
1,C1-C2-S4-C5 177°; C2-S4-C5-C6 130°; C6-C7-C8-C9 -81°; C7-C8-C10-N11 -76°; C8-C10-N11-H28 -62°; hydrogen bond N11-H···O14 2.04 Å,0.00
2,C1-C2-S4-C5 179°; C2-S4-C5-C6 128°; C6-C7-C8-C9 -81°; C7-C8-C10-N11 -76°; C8-C10-N11-H28 56°; hydrogen bond N11-H···O14 2.04 Å,0.00
3,C1-C2-S4-C5 -179°; C2-S4-C5-C6 84°; C6-C7-C8-C9 -81°; C7-C8-C10-N11 -173°; C8-C10-N11-H28 -175°,1.18
4,C1-C2-S4-C5 176°; C2-S4-C5-C6 95°; C6-C7-C8-C9 -81°; C7-C8-C10-N11 -173°; C8-C10-N11-H28 -59°,1.39
5,C1-C2-S4-C5 -178°; C2-S4-C5-C6 122°; C6-C7-C8-C9 -81°; C7-C8-C10-N11 77°; C8-C10-N11-H28 71°,1.56

### CC(=O)S[C@H]1C[C@]2([C@@H](C)CN)CCO[C@H]12

conformer,shape,energy above the lowest (kcal/mol)
1,C1-C2-S4-C5 -177°; C2-S4-C5-C6 71°; C6-C7-C8-C9 165°; C7-C8-C10-N11 172°; C8-C10-N11-H28 -172°,0.00
2,C1-C2-S4-C5 -178°; C2-S4-C5-C6 -57°; C6-C7-C8-C9 167°; C7-C8-C10-N11 170°; C8-C10-N11-H28 61°,1.04
3,C1-C2-S4-C5 -177°; C2-S4-C5-C6 69°; C6-C7-C8-C9 168°; C7-C8-C10-N11 -68°; C8-C10-N11-H28 -165°,1.06
4,C1-C2-S4-C5 -179°; C2-S4-C5-C6 74°; C6-C7-C8-C9 167°; C7-C8-C10-N11 168°; C8-C10-N11-H28 -69°,1.90
5,C1-C2-S4-C5 -177°; C2-S4-C5-C6 70°; C6-C7-C8-C9 -67°; C7-C8-C10-N11 -74°; C8-C10-N11-H28 74°,2.11

### CC(=O)S[C@H]1CN[C@H](NO)[C@]1([C@H](C)CF)[N+](=O)[O-]

conformer,shape,energy above the lowest (kcal/mol)
1,C1-C2-S4-C5 175°; C2-S4-C5-C6 112°; N7-C8-N9-O10 -37°; C8-N9-O10-H28 -122°; C8-C11-C12-C13 -26°,0.00
2,C1-C2-S4-C5 170°; C2-S4-C5-C6 -56°; N7-C8-N9-O10 85°; C8-N9-O10-H28 -106°; C8-C11-C12-C13 -39°,0.67
3,C1-C2-S4-C5 178°; C2-S4-C5-C6 69°; N7-C8-N9-O10 -42°; C8-N9-O10-H28 -114°; C8-C11-C12-C13 -41°,0.68
4,C1-C2-S4-C5 -177°; C2-S4-C5-C6 81°; N7-C8-N9-O10 -41°; C8-N9-O10-H28 -116°; C8-C11-C12-C13 -170°,0.69
5,C1-C2-S4-C5 -177°; C2-S4-C5-C6 78°; N7-C8-N9-O10 72°; C8-N9-O10-H28 -88°; C8-C11-C12-C13 -56°; hydrogen bond N9-H···O18 2.15 Å,1.85